Calculated deprotonation enthalpies (gas phase, 298.15 K, ±0.5 kcal/mol):

**CC(C)(C)c1ccc(S(C)(=O)=O)o1**

ion formed: atom; deprotonation enthalpy (kcal/mol)
[CH2-]S(=O)(=O)c1ccc(C(C)(C)C)o1: C; 362.1

**CC(C)c1ccc(B(O)O)o1**

CC(C)c1ccc(B([O-])O)o1: O; 355.4

**CC(C)c1ccc(N)o1**

CC(C)c1ccc([NH-])o1: N; 364.4